Bond strengths of CCC=CSC (calculated, gas phase, 298.15 K, ±1.8 kJ/mol):

bond: radicals formed | bond dissociation enthalpy (kJ/mol)
C-H: CC[C]=CSC + hydrogen atom ([H]) | 454
C-H: CCC=[C]SC + hydrogen atom ([H]) | 432
C-H: [CH2]CC=CSC + hydrogen atom ([H]) | 425
C-C: ethyl radical ([CH2]C) + [CH]=CSC | 421
C-H: [CH2]SC=CCC + hydrogen atom ([H]) | 392
C-S: [CH]=CCC + C[S] | 357
C-H: C[CH]C=CSC + hydrogen atom ([H]) | 344
C-C: methyl radical ([CH3]) + [CH2]C=CSC | 301
C-S: CCC=C[S] + methyl radical ([CH3]) | 276